Enthalpies of isomers, computed (gas phase, 298.15 K)

**C13H12F3N3O2S (±4 kJ/mol)**

isomer: relative enthalpy (kJ/mol)
Nc1ccccc1OCc1nc(OC(F)(F)F)cc(N)c1S: 0.0
Cc1cc([C@](C)(N)C(=O)Oc2cc(C(F)(F)F)sn2)ccn1: 22.3

**C12H13NO2 (±1 kJ/mol)**

C=C(C=O)CO/C=C\c1ccc(N)cc1: 0.0
C=C(C=O)CO/C=C/c1ccc(N)cc1: 1.8

**C6H12N2OS (±1.9 kJ/mol)**

C=C(C)NC(=S)NCCO: 113.5
C=CCNC(=S)NCCO: 132.1
NC[C@H]1CCN(S)C(=O)C1: 85.4
CSN1CC[C@H](N)CC1=O: 74.4
NCN1CC[C@H](S)CC1=O: 33.8
C=CCNC(=S)NCOC: 165.5
CC(C)(C)NC(=S)NC=O: 0.0
OCCNC(=S)NC1CC1: 157.3
OCNC(=S)NC1CCC1: 125.8
CS[C@H]1CCN(N)C(=O)C1: 113.3
CN(C)[C@H]1CC(=O)N(S)C1: 125.3
CS[C@H]1NC(=O)[C@@H]1N(C)C: 159.1